Computed positions (Å) and forces (eV/Å, ±0.009), distorted molecules. Atoms in the order of the SMILES, hydrogens last

C=C(C)c1ccc(C(C)(C)C)s1

Energy above the relaxed shape: 0.437 eV

Positions:
C1 -0.315 -0.461 -3.916
C2 0.626 0.072 -3.152
C3 1.893 0.595 -3.796
C4 0.587 0.136 -1.735
C5 1.529 0.673 -0.846
C6 1.114 0.617 0.539
C7 -0.057 0.050 0.742
C8 -0.800 -0.205 2.020
C9 -2.167 0.464 2.040
C10 -0.974 -1.720 2.219
C11 0.034 0.295 3.195
S12 -0.769 -0.435 -0.792
H13 -0.308 -0.525 -4.957
H14 -1.264 -0.845 -3.413
H15 1.853 0.498 -4.838
H16 2.783 0.071 -3.440
H17 2.054 1.663 -3.539
H18 2.430 1.093 -1.192
H19 1.766 0.994 1.349
H20 -2.023 1.536 1.899
H21 -2.642 0.261 2.960
H22 -2.783 0.042 1.215
H23 -1.629 -2.161 1.437
H24 -1.487 -1.945 3.181
H25 -0.046 -2.282 2.208
H26 1.016 -0.191 3.247
H27 -0.521 0.119 4.092
H28 0.172 1.372 3.138

Forces:
C1 -2.738 -0.873 2.130
C2 1.630 0.255 -1.272
C3 0.223 0.786 1.678
C4 0.246 0.523 2.949
C5 -1.898 -0.825 -0.247
C6 3.110 1.258 -0.524
C7 -2.370 -0.976 -0.539
C8 0.584 -0.856 0.487
C9 0.459 -0.096 -1.760
C10 -1.215 -0.640 -0.021
C11 0.244 0.408 -0.453
S12 0.083 0.028 0.111
H13 0.341 0.033 -1.409
H14 1.321 0.457 -0.796
H15 -0.122 -0.097 -1.453
H16 -0.140 -0.093 0.058
H17 -0.166 -0.539 -0.195
H18 0.943 0.436 -0.180
H19 -0.539 -0.256 -0.598
H20 -0.313 -0.013 -0.004
H21 -0.621 -0.111 1.059
H22 0.254 0.482 0.521
H23 0.414 0.313 0.295
H24 0.353 0.321 -0.456
H25 0.240 0.171 -0.046
H26 -0.290 0.070 0.040
H27 -0.198 -0.300 0.708
H28 0.169 0.138 -0.085

CP(C)(=O)CC(=O)CCN

Energy above the relaxed shape: 0.361 eV

Positions:
C1 0.316 -2.314 1.245
P2 0.225 -1.755 -0.460
C3 -0.580 -3.087 -1.362
O4 1.517 -1.326 -1.033
C5 -1.009 -0.414 -0.446
C6 -0.437 0.781 0.287
O7 -0.581 0.887 1.488
C8 0.355 1.757 -0.539
C9 0.944 2.891 0.275
N10 -0.122 3.743 0.799
H11 1.032 -3.132 1.299
H12 0.661 -1.493 1.869
H13 -0.654 -2.651 1.605
H14 -1.551 -3.332 -0.932
H15 -0.705 -2.786 -2.400
H16 0.062 -3.966 -1.329
H17 -1.224 -0.173 -1.488
H18 -1.915 -0.750 0.058
H19 1.131 1.169 -1.042
H20 -0.224 2.105 -1.224
H21 1.587 2.471 1.054
H22 1.573 3.495 -0.379
H23 0.271 4.583 1.202
H24 -0.593 3.252 1.547

Forces:
C1 -0.008 -0.019 -0.005
P2 0.019 0.001 -0.019
C3 -0.013 -0.019 0.029
O4 -0.008 -0.005 0.003
C5 -0.002 0.023 -0.021
C6 0.090 -0.027 0.109
O7 -0.022 -0.021 0.006
C8 3.565 -2.194 4.217
C9 0.080 -0.043 0.068
N10 -0.010 -0.008 -0.019
H11 0.000 0.002 0.000
H12 0.003 0.013 0.010
H13 -0.001 0.003 -0.001
H14 0.020 0.004 -0.010
H15 -0.005 0.006 -0.015
H16 -0.007 0.012 -0.001
H17 0.002 -0.006 0.014
H18 -0.009 -0.006 0.002
H19 0.049 -0.024 0.088
H20 -3.752 2.293 -4.473
H21 0.021 0.020 0.018
H22 -0.007 0.000 0.001
H23 -0.006 -0.008 -0.007
H24 0.001 0.004 0.005